**Conformers, computed (isolated molecules, atoms numbered as in the SMILES, hydrogens last, machine-learned potential, ±0.1 kcal/mol)**

C(=C/[C@@H]1C[C@@H]2OCCC[C@@H]12)/c1cncnn1

conformer	shape	ΔE (kcal/mol)
1	C1-C2-C3-C4 -162°; C2-C1-C11-C12 165°; C4 on C5 equatorial; C3 on C10 equatorial	0.00
2	C1-C2-C3-C4 -165°; C2-C1-C11-C12 165°; C4 on C5 equatorial; C3 on C10 equatorial	0.00
3	C1-C2-C3-C4 -101°; C2-C1-C11-C12 -163°; C4 on C5 equatorial; C3 on C10 equatorial	0.39

C(=C/[C@@H]1C[C@@H]2OCCC[C@H]12)/c1cncnn1

conformer	shape	ΔE (kcal/mol)
1	C1-C2-C3-C4 178°; C2-C1-C11-C12 -178°	0.00
2	C1-C2-C3-C4 -92°; C2-C1-C11-C12 -167°	0.37
3	C1-C2-C3-C4 152°; C2-C1-C11-C12 35°	0.73
4	C1-C2-C3-C4 -149°; C2-C1-C11-C12 -33°	0.73
5	C1-C2-C3-C4 180°; C2-C1-C11-C12 179°	1.24